Calculated electron affinities of radicals (isolated molecules, 298.15 K, ±2 kJ/mol)

| radical | anion | electron affinity (kJ/mol) |
| --- | --- | --- |
| OC1(C(F)(F)F)CCC1[S] | OC1(C(F)(F)F)CCC1[S-] | 278.3 |
| CN(CC1CC1)C(=O)[CH]C(N)=O | CN(CC1CC1)C(=O)[CH-]C(N)=O | 240.6 |
| CN(CC1CC1)C(=O)CC([NH])=O | CN(CC1CC1)C(=O)CC([NH-])=O | 303.6 |